Calculated conformers of O=C1OC[C@@H](OC(F)(F)F)[C@@H]1CCl (gas phase, atoms numbered as in the SMILES, hydrogens last, ±0.1 kcal/mol)

conformer  shape                                                       ΔE (kcal/mol)
1          C4-C5-O6-C7 -87°; C5-O6-C7-F8 -64°; C5-C11-C12-Cl13 -55°    0.00
2          C4-C5-O6-C7 -136°; C5-O6-C7-F8 -179°; C5-C11-C12-Cl13 -53°  0.19
3          C4-C5-O6-C7 -154°; C5-O6-C7-F8 65°; C5-C11-C12-Cl13 -54°    0.24
4          C4-C5-O6-C7 -98°; C5-O6-C7-F8 176°; C5-C11-C12-Cl13 67°     1.24
5          C4-C5-O6-C7 -152°; C5-O6-C7-F8 62°; C5-C11-C12-Cl13 66°     1.36